Proton affinities of COc1ncc(O)cn1, calculated (gas phase, 298.15 K, machine-learned potential, ±0.02 eV)

ion formed: atom, proton affinity (eV)
COc1ncc(O)c[nH+]1: N, 9.522
C[OH+]c1ncc(O)cn1: O, 8.144
COc1ncc([OH2+])cn1: O, 7.349